## Calculated bonds broken and formed (isolated molecules, 298.15 K, bond dissociation enthalpies in kJ/mol, ±2 kJ/mol)

C=Cc1ccc(C2CC2)o1 + ClCl → Cl + C=Cc1ccc(C2(Cl)CC2)o1; broken H-C in C=Cc1ccc(C2CC2)o1 391.0, Cl-Cl in ClCl 242.0; formed H-Cl in Cl 431.1, C-Cl in C=Cc1ccc(C2(Cl)CC2)o1 317.9; ΔH 633.0 - 749.0 = -116.0 kJ/mol

COC(=O)C=C=CC1CO1 + Cl → COC(=O)C=C=CC1OC1Cl + [H][H]; broken C-H in COC(=O)C=C=CC1CO1 434.4, Cl-H in Cl 431.1; formed C-Cl in COC(=O)C=C=CC1OC1Cl 370.8, H-H in [H][H] 435.4; ΔH 865.5 - 806.2 = 59.3 kJ/mol